## Calculated geometry and vibrations of CN(CP(C)C)C(=O)C[S@@](C)=O, C7H16NO2PS (isolated molecules, Å, at the energy minimum)

Vibrational wavenumbers, cm⁻¹: 43, 50, 55, 77, 109, 131, 138, 181, 189, 203, 217, 229, 234, 249, 282, 308, 332, 365, 395, 433, 496, 562, 641, 680, 694, 716, 737, 759, 807, 818, 846, 880, 898, 950, 961, 977, 996, 1025, 1093, 1128, 1150, 1153, 1219, 1261, 1293, 1318, 1325, 1336, 1343, 1435, 1453, 1456, 1457, 1466, 1467, 1470, 1477, 1485, 1491, 1520, 1535, 1697, 3021, 3025, 3029, 3032, 3049, 3087, 3113, 3116, 3119, 3120, 3123, 3124, 3151, 3154, 3157, 3167
Zero-point energy: 144.8 kcal/mol
Entropy at 298.15 K (vibrations below 60 cm^-1 counted as 60): 527.7 J/(mol K)
Rotational constants (GHz): 1.223, 0.432, 0.412

28
CN(CP(C)C)C(=O)C[S@@](C)=O C7H16NO2PS
H -2.8537 1.1277 -1.5089
C 1.1371 -0.0478 1.7717
C 0.7801 0.0747 -2.2358
C -1.7668 1.1771 -1.5219
H -3.1951 2.4588 0.6888
H -1.7778 1.5563 1.2999
H 0.8174 1.1566 -2.1513
H 1.8172 0.1808 2.5922
H 0.8511 -2.3970 -1.1773
H -0.2648 -2.0628 0.1637
H 1.0703 -2.9418 2.0406
H 2.7688 -2.5848 2.4074
O 0.1632 2.6754 -0.4540
H 0.4055 -0.2228 -3.2170
H -1.8510 3.3439 1.4618
S -1.2969 2.7457 -0.7193
C 2.0430 -2.7084 1.6046
H 0.8992 0.8853 1.2591
H 0.2222 -0.4898 2.1686
H 1.7960 -0.2951 -2.1254
O -1.8744 -0.4953 0.1514
C 0.5284 -1.6449 -0.4529
H 2.3693 -3.5457 0.9881
H -1.4143 1.2637 -2.5465
N -0.0207 -0.5021 -1.1633
C -1.2230 -0.0222 -0.7758
P 1.9886 -1.1710 0.6007
C -2.1190 2.4853 0.8509